# Conformers (calculated, gas phase, atoms numbered as in the SMILES, hydrogens last, ±0.1 kcal/mol)

## C#C[C@@H]1CCCC[C@@H]1F

| conformer | shape | ΔE (kcal/mol) |
| --- | --- | --- |
| 1 | C2 on C3 axial; F9 on C8 equatorial | 0.00 |
| 2 | C2 on C3 equatorial; F9 on C8 axial | 0.12 |
| 3 | differs in other angles | 5.57 |
| 4 | differs in other angles | 6.53 |

## C#C[C@@H]1CCCC[C@H]1F

| conformer | shape | ΔE (kcal/mol) |
| --- | --- | --- |
| 1 | C2 on C3 axial; F9 on C8 axial | 0.00 |
| 2 | C2 on C3 equatorial; F9 on C8 equatorial | 0.70 |
| 3 | differs in other angles | 6.09 |
| 4 | differs in other angles | 6.70 |
| 5 | differs in other angles | 7.42 |

## C#C[C@@H]1CCCC[C@@H]1O

| conformer | shape | ΔE (kcal/mol) |
| --- | --- | --- |
| 1 | C7-C8-O9-H21 -176°; C2 on C3 equatorial; O9 on C8 axial | 0.00 |
| 2 | C7-C8-O9-H21 -68°; C2 on C3 axial; O9 on C8 equatorial | 0.12 |
| 3 | C7-C8-O9-H21 -174°; C2 on C3 axial; O9 on C8 equatorial | 2.28 |
| 4 | C7-C8-O9-H21 66°; C2 on C3 equatorial; O9 on C8 axial | 2.91 |
| 5 | C7-C8-O9-H21 -179° | 6.08 |

## C#C[C@@H]1CCCC[C@@H]1S

| conformer | shape | ΔE (kcal/mol) |
| --- | --- | --- |
| 1 | C7-C8-S9-H21 -67°; C2 on C3 axial; S9 on C8 equatorial | 0.00 |
| 2 | C7-C8-S9-H21 178°; C2 on C3 equatorial; S9 on C8 axial | 0.96 |
| 3 | C7-C8-S9-H21 71°; C2 on C3 axial; S9 on C8 equatorial | 1.59 |
| 4 | C7-C8-S9-H21 -55°; C2 on C3 equatorial; S9 on C8 axial | 2.58 |
| 5 | C7-C8-S9-H21 44°; C2 on C3 equatorial; S9 on C8 axial | 2.64 |

## C#C[C@@H]1CCCC[C@H]1S

| conformer | shape | ΔE (kcal/mol) |
| --- | --- | --- |
| 1 | C7-C8-S9-H21 178°; C2 on C3 equatorial; S9 on C8 equatorial | 0.00 |
| 2 | C7-C8-S9-H21 -42°; C2 on C3 equatorial; S9 on C8 equatorial | 1.53 |
| 3 | C7-C8-S9-H21 177° | 6.24 |
| 4 | C7-C8-S9-H21 -178° | 6.47 |
| 5 | C7-C8-S9-H21 -65° | 7.31 |

## C#C[C@@H]1CCCC[C@H]1S(C)(=O)=O

| conformer | shape | ΔE (kcal/mol) |
| --- | --- | --- |
| 1 | C7-C8-S9-C10 -162°; C2 on C3 equatorial; S9 on C8 equatorial | 0.00 |
| 2 | C7-C8-S9-C10 84°; C2 on C3 equatorial; S9 on C8 equatorial | 2.33 |
| 3 | C7-C8-S9-C10 -49°; C2 on C3 equatorial; S9 on C8 equatorial | 2.90 |
| 4 | C7-C8-S9-C10 -176° | 3.97 |
| 5 | C7-C8-S9-C10 -58° | 4.70 |